## Conformers (calculated, isolated molecules, atoms numbered as in the SMILES, hydrogens last, ±0.004 eV)

### C#CN(C)[C@@H]1[C@@H](Br)[C@H](OC)C[C@@H]1OCC

| conformer | shape | ΔE (eV) |
| --- | --- | --- |
| 1 | C2-N3-C5-C6 58°; C6-C8-O9-C10 173°; C11-C12-O13-C14 168°; C12-O13-C14-C15 180° | 0.000 |
| 2 | C2-N3-C5-C6 36°; C6-C8-O9-C10 169°; C11-C12-O13-C14 150°; C12-O13-C14-C15 179° | 0.007 |
| 3 | C2-N3-C5-C6 59°; C6-C8-O9-C10 77°; C11-C12-O13-C14 169°; C12-O13-C14-C15 178° | 0.010 |
| 4 | C2-N3-C5-C6 -177°; C6-C8-O9-C10 167°; C11-C12-O13-C14 88°; C12-O13-C14-C15 83° | 0.013 |
| 5 | C2-N3-C5-C6 56°; C6-C8-O9-C10 74°; C11-C12-O13-C14 65°; C12-O13-C14-C15 176° | 0.019 |

### O=C[C@@](O)(c1cnccc1S)[C@@]12CCCC[C@@H]1CCCCN2

| conformer | shape | ΔE (eV) |
| --- | --- | --- |
| 1 | O1-C2-C3-O4 -10°; C2-C3-O4-H24 15°; C2-C3-C5-C6 36°; C9-C10-S11-H28 13°; C2-C3-C12-C13 47°; C3 on C12 axial; N22 on C12 equatorial; C18 on C17 axial; hydrogen bond O4-H···O1 1.93 Å | 0.000 |
| 2 | O1-C2-C3-O4 -10°; C2-C3-O4-H24 14°; C2-C3-C5-C6 32°; C9-C10-S11-H28 -164°; C2-C3-C12-C13 47°; C3 on C12 axial; N22 on C12 equatorial; C18 on C17 axial; hydrogen bond O4-H···O1 1.88 Å | 0.026 |
| 3 | O1-C2-C3-O4 118°; C2-C3-O4-H24 -93°; C2-C3-C5-C6 -137°; C9-C10-S11-H28 9°; C2-C3-C12-C13 -178°; C3 on C12 axial; N22 on C12 equatorial; C18 on C17 axial; hydrogen bond O4-H···N22 1.79 Å | 0.232 |
| 4 | O1-C2-C3-O4 -11°; C2-C3-O4-H24 11°; C2-C3-C5-C6 38°; C9-C10-S11-H28 -167°; C2-C3-C12-C13 53°; hydrogen bond O4-H···O1 1.88 Å | 0.372 |
| 5 | O1-C2-C3-O4 163°; C2-C3-O4-H24 -100°; C2-C3-C5-C6 45°; C9-C10-S11-H28 -169°; C2-C3-C12-C13 -178°; hydrogen bond O4-H···N22 1.80 Å | 0.414 |

### O=C[C@@](O)(c1cnccc1S)[C@@]12CCCC[C@H]1CCCCN2

| conformer | shape | ΔE (eV) |
| --- | --- | --- |
| 1 | O1-C2-C3-O4 -148°; C2-C3-O4-H24 -149°; C2-C3-C5-C6 50°; C9-C10-S11-H28 11°; C2-C3-C12-C13 -85°; C3 on C12 axial; N22 on C12 equatorial; C18 on C17 equatorial; hydrogen bond O4-H···N22 1.83 Å | 0.000 |
| 2 | O1-C2-C3-O4 -9°; C2-C3-O4-H24 13°; C2-C3-C5-C6 -129°; C9-C10-S11-H28 37°; C2-C3-C12-C13 56°; C3 on C12 axial; N22 on C12 equatorial; C18 on C17 equatorial; hydrogen bond O4-H···O1 1.89 Å | 0.010 |
| 3 | O1-C2-C3-O4 -4°; C2-C3-O4-H24 7°; C2-C3-C5-C6 47°; C9-C10-S11-H28 -170°; C2-C3-C12-C13 59°; C3 on C12 axial; N22 on C12 equatorial; C18 on C17 equatorial; hydrogen bond O4-H···O1 1.86 Å | 0.046 |
| 4 | O1-C2-C3-O4 -1°; C2-C3-O4-H24 5°; C2-C3-C5-C6 46°; C9-C10-S11-H28 -172°; C2-C3-C12-C13 -26°; C3 on C12 axial; N22 on C12 equatorial; C18 on C17 equatorial; hydrogen bond O4-H···O1 1.85 Å | 0.153 |

### O=C(Nc1cc(C[C@@H]2CCS2)ccn1)Nc1ccn[nH]1

| conformer | shape | ΔE (eV) |
| --- | --- | --- |
| 1 | O1-C2-N3-C4 -180°; C2-N3-C4-C5 -179°; C5-C6-C7-C8 -90°; C6-C7-C8-C9 170°; O1-C2-N15-C16 0°; hydrogen bond N15-H···N14 1.88 Å; hydrogen bond N20-H···O1 2.08 Å | 0.000 |
| 2 | O1-C2-N3-C4 -179°; C2-N3-C4-C5 179°; C5-C6-C7-C8 90°; C6-C7-C8-C9 171°; O1-C2-N15-C16 0°; hydrogen bond N15-H···N14 1.87 Å; hydrogen bond N20-H···O1 2.08 Å | 0.013 |
| 3 | O1-C2-N3-C4 -179°; C2-N3-C4-C5 178°; C5-C6-C7-C8 84°; C6-C7-C8-C9 45°; O1-C2-N15-C16 1°; hydrogen bond N15-H···N14 1.87 Å; hydrogen bond N20-H···O1 2.08 Å | 0.034 |
| 4 | O1-C2-N3-C4 180°; C2-N3-C4-C5 180°; C5-C6-C7-C8 -96°; C6-C7-C8-C9 49°; O1-C2-N15-C16 0°; hydrogen bond N15-H···N14 1.87 Å; hydrogen bond N20-H···O1 2.08 Å | 0.063 |